Calculated electron affinities of radicals (isolated molecules, 298.15 K, ±1.7 kJ/mol)

radical,anion,electron affinity (kJ/mol)
C[N]CCO,C[N-]CCO,110
CNCC[O],CNCC[O-],192